# Conformers, calculated (isolated molecules, atoms numbered as in the SMILES, hydrogens last, ±0.4 kJ/mol)

## CP(C)[C@@H]1C[C@@H](N)[C@H](/C(=C\[C@H]2CNCN2)OC(F)(F)F)CS1

conformer,shape,energy above the lowest (kJ/mol)
1,C1-P2-C4-C5 -161°; C5-C6-N7-H33 -59°; C6-C8-C9-C10 98°; C9-C10-C11-C12 139°; C8-C9-O16-C17 -122°; P2 on C4 axial; N7 on C6 equatorial; C9 on C8 equatorial,0.00
2,C1-P2-C4-C5 -161°; C5-C6-N7-H33 -159°; C6-C8-C9-C10 116°; C9-C10-C11-C12 177°; C8-C9-O16-C17 178°; P2 on C4 axial; N7 on C6 equatorial; C9 on C8 equatorial,1.62
3,C1-P2-C4-C5 -159°; C5-C6-N7-H33 -178°; C6-C8-C9-C10 118°; C9-C10-C11-C12 102°; C8-C9-O16-C17 150°; P2 on C4 axial; N7 on C6 equatorial; C9 on C8 equatorial,4.47
4,C1-P2-C4-C5 39°; C5-C6-N7-H33 -65°; C6-C8-C9-C10 100°; C9-C10-C11-C12 144°; C8-C9-O16-C17 171°,14.71
5,C1-P2-C4-C5 -64°; C5-C6-N7-H33 -65°; C6-C8-C9-C10 99°; C9-C10-C11-C12 143°; C8-C9-O16-C17 -124°,16.64

## CP(C)[C@@H]1C[C@H](N)[C@@H](/C(=C/[C@@H]2CNCN2)OC(F)(F)F)CS1

conformer,shape,energy above the lowest (kJ/mol)
1,C1-P2-C4-C5 -72°; C5-C6-N7-H33 175°; C6-C8-C9-C10 28°; C9-C10-C11-C12 -121°; C8-C9-O16-C17 91°; P2 on C4 equatorial; N7 on C6 equatorial; C9 on C8 equatorial,0.00
2,C1-P2-C4-C5 41°; C5-C6-N7-H33 -66°; C6-C8-C9-C10 65°; C9-C10-C11-C12 -112°; C8-C9-O16-C17 -90°; P2 on C4 equatorial; N7 on C6 equatorial; C9 on C8 equatorial,6.05
3,C1-P2-C4-C5 177°; C5-C6-N7-H33 -177°; C6-C8-C9-C10 31°; C9-C10-C11-C12 -38°; C8-C9-O16-C17 96°; P2 on C4 equatorial; N7 on C6 equatorial; C9 on C8 equatorial,6.72
4,C1-P2-C4-C5 -70°; C5-C6-N7-H33 -176°; C6-C8-C9-C10 31°; C9-C10-C11-C12 -37°; C8-C9-O16-C17 95°; P2 on C4 equatorial; N7 on C6 equatorial; C9 on C8 equatorial,7.97
5,C1-P2-C4-C5 177°; C5-C6-N7-H33 52°; C6-C8-C9-C10 -138°; C9-C10-C11-C12 -44°; C8-C9-O16-C17 93°; P2 on C4 equatorial; N7 on C6 equatorial; C9 on C8 equatorial,8.51

## CP(C)[C@@H]1C[C@@H](NC(=O)c2ccnnc2)NCN1

conformer,shape,energy above the lowest (kJ/mol)
1,C1-P2-C4-C5 73°; C5-C6-N7-C8 -76°; C6-N7-C8-O9 2°; N7-C8-C10-C11 -164°,0.00
2,C1-P2-C4-C5 -175°; C5-C6-N7-C8 -75°; C6-N7-C8-O9 4°; N7-C8-C10-C11 -166°,0.85
3,C1-P2-C4-C5 43°; C5-C6-N7-C8 -79°; C6-N7-C8-O9 1°; N7-C8-C10-C11 162°,3.06
4,C1-P2-C4-C5 -176°; C5-C6-N7-C8 -178°; C6-N7-C8-O9 -151°; N7-C8-C10-C11 47°; P2 on C4 axial; N7 on C6 equatorial,3.47
5,C1-P2-C4-C5 -60°; C5-C6-N7-C8 -79°; C6-N7-C8-O9 2°; N7-C8-C10-C11 -23°,5.91

## CP(C)[C@@H]1C[C@@](NOCCC[C@@H]2CS2)(C(=O)O)[C@@H](Cl)CS1

conformer,shape,energy above the lowest (kJ/mol)
1,C1-P2-C4-C5 179°; C5-C6-N7-O8 -60°; C6-N7-O8-C9 128°; N7-O8-C9-C10 -172°; O8-C9-C10-C11 66°; P2 on C4 equatorial; N7 on C6 equatorial; C15 on C6 axial; Cl19 on C18 equatorial,0.00
2,C1-P2-C4-C5 -172°; C5-C6-N7-O8 -73°; C6-N7-O8-C9 141°; N7-O8-C9-C10 65°; O8-C9-C10-C11 56°; P2 on C4 equatorial; N7 on C6 equatorial; C15 on C6 axial; Cl19 on C18 equatorial,5.15
3,C1-P2-C4-C5 -170°; C5-C6-N7-O8 -72°; C6-N7-O8-C9 139°; N7-O8-C9-C10 163°; O8-C9-C10-C11 -58°; P2 on C4 equatorial; N7 on C6 equatorial; C15 on C6 axial; Cl19 on C18 equatorial,8.28
4,C1-P2-C4-C5 178°; C5-C6-N7-O8 63°; C6-N7-O8-C9 -125°; N7-O8-C9-C10 180°; O8-C9-C10-C11 -179°; P2 on C4 equatorial; N7 on C6 equatorial; C15 on C6 axial; Cl19 on C18 equatorial,10.00
5,C1-P2-C4-C5 -70°; C5-C6-N7-O8 -49°; C6-N7-O8-C9 -147°; N7-O8-C9-C10 73°; O8-C9-C10-C11 180°; P2 on C4 equatorial; N7 on C6 equatorial; C15 on C6 axial; Cl19 on C18 equatorial,18.82

## CP(C)[C@@H]1C[C@@](NOCCC[C@@H]2CS2)(C(=O)O)[C@H](Cl)CS1

conformer,shape,energy above the lowest (kJ/mol)
1,C1-P2-C4-C5 174°; C5-C6-N7-O8 174°; C6-N7-O8-C9 -130°; N7-O8-C9-C10 170°; O8-C9-C10-C11 -66°; P2 on C4 equatorial; N7 on C6 equatorial; C15 on C6 axial; Cl19 on C18 axial,0.00
2,C1-P2-C4-C5 178°; C5-C6-N7-O8 -180°; C6-N7-O8-C9 -139°; N7-O8-C9-C10 -68°; O8-C9-C10-C11 -58°; P2 on C4 equatorial; N7 on C6 equatorial; C15 on C6 axial; Cl19 on C18 axial,6.18
3,C1-P2-C4-C5 179°; C5-C6-N7-O8 -174°; C6-N7-O8-C9 -145°; N7-O8-C9-C10 -178°; O8-C9-C10-C11 -62°; P2 on C4 equatorial; N7 on C6 equatorial; C15 on C6 axial; Cl19 on C18 axial,11.87
4,C1-P2-C4-C5 177°; C5-C6-N7-O8 178°; C6-N7-O8-C9 -141°; N7-O8-C9-C10 -178°; O8-C9-C10-C11 68°; P2 on C4 equatorial; N7 on C6 equatorial; C15 on C6 axial; Cl19 on C18 axial,23.49

## CP(C)[C@@H]1C[C@@](NOCCC[C@H]2CS2)(C(=O)O)[C@H](Cl)CS1

conformer,shape,energy above the lowest (kJ/mol)
1,C1-P2-C4-C5 77°; C5-C6-N7-O8 -175°; C6-N7-O8-C9 -153°; N7-O8-C9-C10 -69°; O8-C9-C10-C11 -58°; P2 on C4 equatorial; N7 on C6 equatorial; C15 on C6 axial; Cl19 on C18 axial,0.00
2,C1-P2-C4-C5 176°; C5-C6-N7-O8 57°; C6-N7-O8-C9 131°; N7-O8-C9-C10 -171°; O8-C9-C10-C11 64°; P2 on C4 equatorial; N7 on C6 equatorial; C15 on C6 axial; Cl19 on C18 axial,3.03
3,C1-P2-C4-C5 176°; C5-C6-N7-O8 166°; C6-N7-O8-C9 159°; N7-O8-C9-C10 -71°; O8-C9-C10-C11 176°; P2 on C4 equatorial; N7 on C6 equatorial; C15 on C6 axial; Cl19 on C18 axial,7.26
4,C1-P2-C4-C5 -72°; C5-C6-N7-O8 55°; C6-N7-O8-C9 129°; N7-O8-C9-C10 70°; O8-C9-C10-C11 60°; P2 on C4 equatorial; N7 on C6 equatorial; C15 on C6 axial; Cl19 on C18 axial,7.37
5,C1-P2-C4-C5 -70°; C5-C6-N7-O8 58°; C6-N7-O8-C9 132°; N7-O8-C9-C10 73°; O8-C9-C10-C11 180°; P2 on C4 equatorial; N7 on C6 equatorial; C15 on C6 axial; Cl19 on C18 axial,11.00